Calculated forces (eV/Å, ±0.009) and positions (Å), a distorted molecule. Atoms in the order of the SMILES, hydrogens last

# CSC=[N+]=[N-]

Energy above the relaxed shape: 0.40 eV

Forces:
C1 -1.31 -0.06 -0.36
S2 -0.29 -0.46 0.10
C3 -0.17 -0.55 -1.42
N4 5.36 3.05 5.39
N5 -4.24 -2.40 -4.31
H6 0.33 -0.22 -0.27
H7 0.68 0.52 0.16
H8 0.12 0.07 0.33
H9 -0.49 0.04 0.37

Positions:
C1 -1.39 0.58 -0.11
S2 -0.65 -0.99 0.31
C3 0.97 -0.81 -0.27
N4 1.85 -0.39 0.55
N5 2.65 0.04 1.36
H6 -2.44 0.52 0.23
H7 -0.99 1.40 0.45
H8 -1.39 0.76 -1.19
H9 1.37 -1.07 -1.26